**Calculated tautomers (isolated molecules, 298.15 K, from a machine-learned potential, ±0.014 eV)**

tautomer A,tautomer B,ΔH (A to B) (eV),ΔG (A to B) (eV),B at equilibrium (%)
CC(C)CC=C=O,CC(C)CC#CO,1.289,1.240,<1